Calculated bond dissociation enthalpy by substituent (isolated molecules, 298.15 K, from a machine-learned potential, ±1.7 kJ/mol)

substituent	molecule	product	bond dissociation enthalpy (kJ/mol)
H	O=NCCS	O=N[CH]CS + [H]	288.6
methoxy	COC(CS)N=O	CO[C](CS)N=O + [H]	284.7
acetamido	CC(=O)NC(CS)N=O	CC(=O)N[C](CS)N=O + [H]	290.8
2-furyl	O=NC(CS)c1ccco1	O=N[C](CS)c1ccco1 + [H]	270.8
4-methylphenyl	Cc1ccc(C(CS)N=O)cc1	Cc1ccc([C](CS)N=O)cc1 + [H]	275.0
propynyl	CC#CC(CS)N=O	CC#C[C](CS)N=O + [H]	277.8